**Bonds broken and formed (calculated, gas phase, 298.15 K, bond dissociation enthalpies in kJ/mol, from a machine-learned potential, ±2 kJ/mol)**

CC(=O)NCC=CC(=O)O + ClCl -> O=C(O)C=CCl + CC(=O)NCCl: ΔH -78.7 kJ/mol
  broken: C-C in CC(=O)NCC=CC(=O)O 401.6, Cl-Cl in ClCl 242.0
  formed: C-Cl in O=C(O)C=CCl 399.7, C-Cl in CC(=O)NCCl 322.6

CSCC=CC(=O)CC(=O)O + F -> O=C(O)CC(=O)F + C=CCSC: ΔH 13.6 kJ/mol
  broken: C-C in CSCC=CC(=O)CC(=O)O 412.5, F-H in F 570.3
  formed: C-F in O=C(O)CC(=O)F 503.2, C-H in C=CCSC 466.0